# Reaction enthalpies from bond strengths (calculated, gas phase, 298.15 K, bond dissociation enthalpies in kJ/mol, ±2 kJ/mol)

C#CC(C=C)OC=CCN + CCl -> C#CC + C=CC(Cl)OC=CCN: ΔH -27 kJ/mol
  broken: C-C in C#CC(C=C)OC=CCN 437, C-Cl in CCl 350
  formed: C-C in C#CC 528, C-Cl in C=CC(Cl)OC=CCN 286

Oc1ccccc1Cl + N -> NCl + Oc1ccccc1: ΔH 132 kJ/mol
  broken: Cl-C in Oc1ccccc1Cl 413, N-H in N 449
  formed: Cl-N in NCl 256, C-H in Oc1ccccc1 474